Reaction enthalpies from bond strengths (computed, gas phase, 298.15 K, bond dissociation enthalpies in kcal/mol, machine-learned potential, ±0.6 kcal/mol)

CCCC(CC(C)C)C(=O)OC + CCl → CCC(C)C + CCCC(Cl)C(=O)OC: ΔH 1.6 kcal/mol
  broken: C-C in CCCC(CC(C)C)C(=O)OC 82.7, C-Cl in CCl 83.6
  formed: C-C in CCC(C)C 89.2, C-Cl in CCCC(Cl)C(=O)OC 75.5